## Bond dissociation enthalpies (computed, isolated molecules, 298.15 K, some bonds left out, machine-learned potential, ±2 kJ/mol)

### O=CC(Br)Cc1ccc(C(F)(F)F)cc1

bond: radicals formed; bond dissociation enthalpy (kJ/mol)
C-Br: O=C[CH]Cc1ccc(C(F)(F)F)cc1 + [Br]; 250.8
C-C: O=C[CH]Br + [CH2]c1ccc(C(F)(F)F)cc1; 290.6
C-C: [CH]=O + FC(F)(F)c1ccc(C[CH]Br)cc1; 339.5
C-H: O=C[C](Br)Cc1ccc(C(F)(F)F)cc1 + [H]; 363.4
C-H: O=CC(Br)[CH]c1ccc(C(F)(F)F)cc1 + [H]; 365.3
C-H: O=[C]C(Br)Cc1ccc(C(F)(F)F)cc1 + [H]; 378.1
C-C: [CH2]C(Br)C=O + FC(F)(F)c1cc[c]cc1; 423.7
C-C: O=CC(Br)Cc1cc[c]cc1 + F[C](F)F; 463.0
C-H: O=CC(Br)Cc1[c]cc(C(F)(F)F)cc1 + [H]; 472.6
C-H: O=CC(Br)Cc1c[c]c(C(F)(F)F)cc1 + [H]; 477.5
C-F: O=CC(Br)Cc1ccc([C](F)F)cc1 + [F]; 498.4

### O=CC(C=O)Cc1ccc([N+](=O)[O-])cc1

C-C: O=C[CH]C=O + [CH2]c1ccc([N+](=O)[O-])cc1; 270.8
C-C: [CH]=O + O=C[CH]Cc1ccc([N+](=O)[O-])cc1; 295.3
C-H: O=C[C](C=O)Cc1ccc([N+](=O)[O-])cc1 + [H]; 352.2
C-H: O=CC([CH]c1ccc([N+](=O)[O-])cc1)C=O + [H]; 366.0
C-H: O=[C]C(C=O)Cc1ccc([N+](=O)[O-])cc1 + [H]; 371.0
C-C: [CH2]C(C=O)C=O + O=[N+]([O-])c1cc[c]cc1; 432.0
C-H: O=CC(C=O)Cc1[c]cc([N+](=O)[O-])cc1 + [H]; 472.7
C-H: O=CC(C=O)Cc1c[c]c([N+](=O)[O-])cc1 + [H]; 483.4

### O=CC(CB(O)O)C(=O)O

C-C: [CH]=O + O=C(O)[CH]CB(O)O; 295.6
C-C: O=C[CH]CB(O)O + O=[C]O; 319.2
C-C: O=C[CH]C(=O)O + [CH2]B(O)O; 324.2
C-H: O=C[C](CB(O)O)C(=O)O + [H]; 347.9
C-H: O=[C]C(CB(O)O)C(=O)O + [H]; 378.0
C-H: O=CC([CH]B(O)O)C(=O)O + [H]; 408.5
C-B: [CH2]C(C=O)C(=O)O + O[B]O; 444.3
C-O: O=[C]C(C=O)CB(O)O + [OH]; 455.6
O-H: [O]C(=O)C(C=O)CB(O)O + [H]; 460.3
O-H: [O]B(O)CC(C=O)C(=O)O + [H]; 482.5
B-O: O=CC(C[B]O)C(=O)O + [OH]; 635.4

### O=CC(CC(=O)O)C1CO1

C-C: O=C[CH]C1CO1 + [CH2]C(=O)O; 317.1
C-C: [CH]=O + O=C(O)C[CH]C1CO1; 339.4
C-C: O=C[CH]CC(=O)O + [CH]1CO1; 362.2
C-H: O=C[C](CC(=O)O)C1CO1 + [H]; 370.7
C-H: O=[C]C(CC(=O)O)C1CO1 + [H]; 378.5
C-C: [CH2]C(C=O)C1CO1 + O=[C]O; 392.6
C-H: O=CC([CH]C(=O)O)C1CO1 + [H]; 399.6
C-H: O=CC(CC(=O)O)[C]1CO1 + [H]; 429.6
C-H: O=CC(CC(=O)O)C1[CH]O1 + [H]; 436.0
C-O: O=[C]CC(C=O)C1CO1 + [OH]; 460.7
O-H: [O]C(=O)CC(C=O)C1CO1 + [H]; 462.0